Heats of reaction, computed (isolated molecules, 298.15 K, from a machine-learned potential, ±4 kJ/mol):

reaction	ΔH (kJ/mol)	Gibbs energy of reaction (kJ/mol)	log10 K
O=C(O)c1cccc(C(=O)NCF)c1 + methane, C -> Cc1cccc(C(=O)NCF)c1 + formic acid, O=CO	39	28	-4.9
O=C(O)c1cccc(C(=O)NCF)c1 -> O=C(NCF)c1ccccc1 + carbon dioxide, O=C=O	-17	-63	11.0
O=C(O)c1cccc(C(=O)NCF)c1 + nitric acid, O[N+](=O)[O-] -> O=C(NCF)c1ccc([N+](=O)[O-])c(C(=O)O)c1 + water, O	-78	-70	12.2
O=C(O)c1cccc(C(=O)NCF)c1 + nitric acid, O[N+](=O)[O-] -> O=C(O)c1ccc([N+](=O)[O-])c(C(=O)NCF)c1 + water, O	-95	-88	15.5
O=C(O)c1cccc(C(=O)NCF)c1 + methylamine, CN -> CNC(=O)c1cccc(C(=O)NCF)c1 + water, O	-26	-23	4.1
O=C(O)c1cccc(C(=O)NCF)c1 + chlorine, ClCl -> O=C(O)c1cc(Cl)cc(C(=O)NCF)c1 + hydrogen chloride, Cl	-107	-103	18.0
O=C(O)c1cccc(C(=O)NCF)c1 + chlorine, ClCl -> O=C(O)c1cccc(C(=O)NC(F)Cl)c1 + hydrogen chloride, Cl	-122	-119	20.8
O=C(O)c1cccc(C(=O)NCF)c1 + methane, C -> Cc1cccc(C(=O)O)c1 + O=CNCF	34	22	-3.8
O=C(O)c1cccc(C(=O)NC[N+](=O)[O-])c1 -> O=C(NC[N+](=O)[O-])c1ccccc1 + carbon dioxide, O=C=O	-18	-63	11.1
O=C(O)c1cccc(C(=O)NC[N+](=O)[O-])c1 + chlorine, ClCl -> O=C(O)c1cccc(C(=O)NC(Cl)[N+](=O)[O-])c1 + hydrogen chloride, Cl	-98	-96	16.7
O=C(O)c1cccc(C(=O)NC[N+](=O)[O-])c1 + 3 hydrogen, [H][H] -> NCNC(=O)c1cccc(C(=O)O)c1 + 2 water, O	-446	-434	76.0
O=C(O)c1cccc(C(=O)NC[N+](=O)[O-])c1 + nitric acid, O[N+](=O)[O-] -> O=C(O)c1ccc([N+](=O)[O-])c(C(=O)NC[N+](=O)[O-])c1 + water, O	-95	-89	15.6
O=C(O)c1cccc(C(=O)NC[N+](=O)[O-])c1 + methylamine, CN -> CNC(=O)c1cccc(C(=O)NC[N+](=O)[O-])c1 + water, O	-26	-23	4.0
O=C(O)c1cccc(C(=O)NC[N+](=O)[O-])c1 + methane, C -> Cc1cccc(C(=O)O)c1 + O=CNC[N+](=O)[O-]	38	23	-4.0
O=C(O)c1cccc(C(=O)NC[N+](=O)[O-])c1 + nitric acid, O[N+](=O)[O-] -> O=C(O)c1cc(C(=O)NC[N+](=O)[O-])cc([N+](=O)[O-])c1 + water, O	-113	-106	18.6
O=C(O)c1cccc(C(=O)NC[N+](=O)[O-])c1 + methane, C -> Cc1cccc(C(=O)NC[N+](=O)[O-])c1 + formic acid, O=CO	39	27	-4.8
O=CCNC(=O)c1cccc(-c2ccccc2)c1 + methylamine, CN -> CN=CCNC(=O)c1cccc(-c2ccccc2)c1 + water, O	-26	-19	3.3
O=CCNC(=O)c1cccc(-c2ccccc2)c1 + hydrogen cyanide, C#N -> N#CC(O)CNC(=O)c1cccc(-c2ccccc2)c1	-65	-14	2.5
O=CCNC(=O)c1cccc(-c2ccccc2)c1 + nitric acid, O[N+](=O)[O-] -> O=CCNC(=O)c1cccc(-c2cccc([N+](=O)[O-])c2)c1 + water, O	-126	-119	20.8
O=CCNC(=O)c1cccc(-c2ccccc2)c1 + chlorine, ClCl -> O=CC(Cl)NC(=O)c1cccc(-c2ccccc2)c1 + hydrogen chloride, Cl	-119	-115	20.2
O=CCNC(=O)c1cccc(-c2ccccc2)c1 + chlorine, ClCl -> O=CCNC(=O)c1cc(-c2ccccc2)ccc1Cl + hydrogen chloride, Cl	-111	-108	18.9
O=CCNC(=O)c1cccc(-c2ccccc2)c1 + water, O -> NCC=O + O=C(O)c1cccc(-c2ccccc2)c1	24	16	-2.8
O=CCNC(=O)c1cccc(-c2ccccc2)c1 + methanol, CO -> COC(O)CNC(=O)c1cccc(-c2ccccc2)c1	-59	-1	0.1
O=CCNC(=O)c1cccc(-c2ccccc2)c1 + water, O -> O=C(NCC(O)O)c1cccc(-c2ccccc2)c1	-39	12	-2.1
O=CCNC(=O)c1cccc(Br)c1 + hydrogen chloride, Cl -> O=CCNC(=O)c1cccc(Cl)c1 + hydrogen bromide, Br	5	4	-0.7
O=CCNC(=O)c1cccc(Br)c1 + chlorine, ClCl -> O=CCNC(=O)c1cc(Br)ccc1Cl + hydrogen chloride, Cl	-109	-106	18.6
O=CCNC(=O)c1cccc(Br)c1 + nitric acid, O[N+](=O)[O-] -> O=CCNC(=O)c1cccc(Br)c1[N+](=O)[O-] + water, O	-86	-79	13.9
O=CCNC(=O)c1cccc(Br)c1 + water, O -> O=C(NCC(O)O)c1cccc(Br)c1	-38	12	-2.2
O=CCNC(=O)c1cccc(Br)c1 + methane, C -> formaldehyde, C=O + CCNC(=O)c1cccc(Br)c1	45	39	-6.8
O=CCNC(=O)c1cccc(Br)c1 + hydrogen cyanide, C#N -> N#CC(O)CNC(=O)c1cccc(Br)c1	-64	-13	2.3
O=CCNC(=O)c1cccc(Br)c1 + nitric acid, O[N+](=O)[O-] -> O=CCNC(=O)c1cc(Br)ccc1[N+](=O)[O-] + water, O	-100	-94	16.4
O=CCNC(=O)c1cccc(Br)c1 + hydrogen peroxide, OO -> O=C(O)CNC(=O)c1cccc(Br)c1 + water, O	-367	-362	63.5